# Heats of reaction, computed (isolated molecules, 298.15 K, ±3 kJ/mol)

reaction: type | heat of reaction (kJ/mol)
- CC(=O)Nc1ccsc1 + ClCl (chlorine) ⇌ CC(=O)Nc1cscc1Cl + Cl (hydrogen chloride): chlorination of the aromatic ring | -123
- CC(=O)Nc1ccsc1 + C (methane) ⇌ CC (ethane) + O=CNc1ccsc1: exchange of groups with methane | 37
- CC(=O)Nc1ccsc1 + ClCl (chlorine) ⇌ O=C(CCl)Nc1ccsc1 + Cl (hydrogen chloride): chlorination of a saturated carbon | -113
- CC(=O)Nc1ccsc1 + O[N+](=O)[O-] (nitric acid) ⇌ CC(=O)Nc1cscc1[N+](=O)[O-] + O (water): nitration of the aromatic ring with nitric acid | -131
- CC(=O)Nc1ccsc1 + O (water) ⇌ CC(=O)O (acetic acid) + Nc1ccsc1: hydrolysis of the C(=O)-N bond | 15
- CC(=O)Nc1ccsc1 + O[N+](=O)[O-] (nitric acid) ⇌ CC(=O)Nc1ccsc1[N+](=O)[O-] + O (water): nitration of the aromatic ring with nitric acid | -128
- CC(=O)Nc1ccsc1 + ClCl (chlorine) ⇌ CC(=O)Nc1ccsc1Cl + Cl (hydrogen chloride): chlorination of the aromatic ring | -108
- CC(=O)c1ccsc1 + NO (hydroxylamine) ⇌ CC(=NO)c1ccsc1 + O (water): oxime formation | -43
- CC(=O)c1ccsc1 + ClCl (chlorine) ⇌ CC(=O)c1csc(Cl)c1 + Cl (hydrogen chloride): chlorination of the aromatic ring | -104
- CC(=O)c1ccsc1 + O[N+](=O)[O-] (nitric acid) ⇌ CC(=O)c1ccsc1[N+](=O)[O-] + O (water): nitration of the aromatic ring with nitric acid | -84
- CC(=O)c1ccsc1 + CN (methylamine) ⇌ CN=C(C)c1ccsc1 + O (water): imine formation with methylamine | 0
- CC(=O)c1ccsc1 + ClCl (chlorine) ⇌ CC(=O)c1ccsc1Cl + Cl (hydrogen chloride): chlorination of the aromatic ring | -98
- CC(=O)c1ccsc1 + C#N (hydrogen cyanide) ⇌ CC(O)(C#N)c1ccsc1: addition of hydrogen cyanide to the carbonyl group | -31
- CC(=O)c1ccsc1 + O[N+](=O)[O-] (nitric acid) ⇌ CC(=O)c1csc([N+](=O)[O-])c1 + O (water): nitration of the aromatic ring with nitric acid | -105
- CC(=O)c1ccsc1 + ClCl (chlorine) ⇌ O=C(CCl)c1ccsc1 + Cl (hydrogen chloride): chlorination of a saturated carbon | -101
- CC(=O)c1cscc1F + C#N (hydrogen cyanide) ⇌ CC(O)(C#N)c1cscc1F: addition of hydrogen cyanide to the carbonyl group | -29
- CC(=O)c1cscc1F + NO (hydroxylamine) ⇌ CC(=NO)c1cscc1F + O (water): oxime formation | -39
- CC(=O)c1cscc1F + O[N+](=O)[O-] (nitric acid) ⇌ CC(=O)c1csc([N+](=O)[O-])c1F + O (water): nitration of the aromatic ring with nitric acid | -90
- CC(=O)c1cscc1F + ClCl (chlorine) ⇌ CC(=O)c1c(F)csc1Cl + Cl (hydrogen chloride): chlorination of the aromatic ring | -92
- CC(=O)c1cscc1F + CN (methylamine) ⇌ CN=C(C)c1cscc1F + O (water): imine formation with methylamine | 1
- CC(=O)c1cscc1F + ClCl (chlorine) ⇌ O=C(CCl)c1cscc1F + Cl (hydrogen chloride): chlorination of a saturated carbon | -100
- CC(=O)c1cscc1F + ClCl (chlorine) ⇌ CC(=O)c1csc(Cl)c1F + Cl (hydrogen chloride): chlorination of the aromatic ring | -98
- CC(=O)c1cscc1F + CO (methanol) ⇌ COC(C)(O)c1cscc1F: addition of methanol to the carbonyl group | -31